Geometry of FC(F)(F)c1ccc([C@@H]2CC[C@H]2[C@H]2CO2)cc1, C13H13F3O, calculated (isolated molecules, Å, at the energy minimum):

30
C13H13F3O
C 2.218 0.438 1.064
C -1.469 -0.433 1.134
H 1.458 0.194 -1.451
H -1.318 -1.402 1.591
C -4.318 1.943 0.429
C -2.939 1.365 0.521
H 2.094 1.498 0.844
H -3.581 -0.413 1.532
C -2.744 0.119 1.103
H 3.668 -2.278 -1.852
F -4.304 3.280 0.447
H 3.505 -1.183 0.355
C 1.542 -1.929 -1.406
C 0.985 -0.374 0.601
F -4.931 1.580 -0.710
H 0.959 -1.325 1.136
C -0.378 0.242 0.588
H 2.512 -3.395 -2.744
C 1.724 -0.599 -0.749
O 2.066 -3.054 -0.693
C -1.862 2.057 -0.027
H 0.236 2.044 -0.416
F -5.102 1.537 1.434
H -2.016 3.029 -0.472
C 2.670 -2.691 -1.938
C 3.047 -0.272 -0.028
C -0.595 1.496 0.010
H 3.786 0.314 -0.569
H 0.562 -2.112 -1.835
H 2.527 0.323 2.100

Rotational constants (GHz): 1.213, 0.186, 0.178